Relaxed molecules: calculated positions (Å); atoms in no particular order

atom  x (Å)   y (Å)   z (Å)
O1    0.196   -1.176  3.036
H2    2.200   -0.190  -0.140
C3    2.144   1.145   -2.474
C4    0.734   -1.276  1.811
C5    -3.725  -0.209  0.146
H6    -3.904  -0.338  -0.920
H7    -4.197  0.718   0.463
H8    3.095   1.031   -1.957
S9    0.851   1.413   -1.257
H10   2.165   2.025   -3.111
H11   0.567   0.808   1.472
O12   1.456   -2.177  1.474
O13   1.326   2.489   -0.350
H14   1.907   0.261   -3.064
C15   -1.116  -0.145  0.676
H16   -4.201  -1.034  0.673
C17   1.135   -0.133  -0.364
H18   0.492   -1.951  3.531
C19   0.326   -0.110  0.927
C20   -2.295  -0.180  0.428
H21   0.844   -0.969  -0.998

Bonds of each atom but hydrogen, with their lengths:
O1: C4 1.342, H18 0.966
C3: H8 1.088, S9 1.796, H10 1.087, H14 1.089
C4: O1 1.342, O12 1.203, C19 1.519
C5: H6 1.089, H7 1.087, H16 1.089, C20 1.458
S9: C3 1.796, O13 1.485, C17 1.808
O12: C4 1.203
O13: S9 1.485
C15: C19 1.464, C20 1.205
C17: H2 1.090, S9 1.808, C19 1.524, H21 1.089
C19: C4 1.519, H11 1.094, C15 1.464, C17 1.524
C20: C5 1.458, C15 1.205

Double bonds: C4=O12, S9=O13
Triple bond: C15#C20

SMILES: CC#C[C@H](C[S@](C)=O)C(=O)O

Atoms in the order of the SMILES: C5, C20, C15, C19, C17, S9, C3, O13, C4, O12, O1

atom  x (Å)   y (Å)   z (Å)
H1    2.297   -1.476  0.034
F2    2.272   -3.881  1.063
C3    0.478   -2.411  0.679
H4    -0.488  4.585   -1.550
C5    -0.558  0.180   0.854
F6    1.152   -4.153  -0.749
C7    -0.826  -2.217  1.116
C8    -0.972  2.554   0.118
S9    0.659   3.746   -3.455
H10   0.984   2.453   -3.565
C11   1.043   -3.792  0.539
H12   -1.773  1.686   1.834
H13   -2.346  -0.775  1.556
C14   -0.271  2.525   -1.149
C15   -1.333  -0.928  1.211
F16   0.287   -4.714  1.139
H17   -1.452  3.493   0.371
H18   -1.438  -3.064  1.386
C19   -0.115  3.630   -1.897
H20   0.104   1.576   -1.511
C21   -1.133  1.528   0.975
C22   0.760   -0.036  0.437
C23   1.274   -1.320  0.346
H24   1.395   0.810   0.216

Bonds of each atom but hydrogen, with their lengths:
F2: C11 1.339
C3: C7 1.389, C11 1.499, C23 1.391
C5: C15 1.398, C21 1.470, C22 1.399
F6: C11 1.342
C7: C3 1.389, C15 1.388, H18 1.079
C8: C14 1.448, H17 1.084, C21 1.346
S9: H10 1.338, C19 1.744
C11: F2 1.339, C3 1.499, F6 1.342, F16 1.335
C14: C8 1.448, C19 1.343, H20 1.083
C15: C5 1.398, C7 1.388, H13 1.081
F16: C11 1.335
C19: H4 1.082, S9 1.744, C14 1.343
C21: C5 1.470, C8 1.346, H12 1.083
C22: C5 1.399, C23 1.386, H24 1.081
C23: H1 1.081, C3 1.391, C22 1.386

Double bonds: C8=C21, C14=C19
Aromatic bonds: C3:C7, C3:C23, C5:C15, C5:C22, C7:C15, C22:C23

SMILES: FC(F)(F)c1ccc(/C=C\C=C\S)cc1

Atoms in the order of the SMILES: F16, C11, F2, F6, C3, C7, C15, C5, C21, C8, C14, C19, S9, C22, C23